# Conformers (computed, isolated molecules, atoms numbered as in the SMILES, hydrogens last, ±0.4 kJ/mol)

## C#CC/N=C\C=C/C1CCC1

{"conformer": "1", "shape": "C2-C3-N4-C5 -76°; N4-C5-C6-C7 -174°; C6-C7-C8-C9 128°", "delta_e_kj_per_mol": 0.0}
{"conformer": "2", "shape": "C2-C3-N4-C5 -74°; N4-C5-C6-C7 -178°; C6-C7-C8-C9 -124°", "delta_e_kj_per_mol": 0.0}
{"conformer": "3", "shape": "C2-C3-N4-C5 -177°; N4-C5-C6-C7 178°; C6-C7-C8-C9 -127°", "delta_e_kj_per_mol": 3.8}
{"conformer": "4", "shape": "C2-C3-N4-C5 72°; N4-C5-C6-C7 -180°; C6-C7-C8-C9 42°", "delta_e_kj_per_mol": 4.9}
{"conformer": "5", "shape": "C2-C3-N4-C5 -75°; N4-C5-C6-C7 -176°; C6-C7-C8-C9 173°", "delta_e_kj_per_mol": 8.2}

## C#CC/N=C\C=C\C1CCC1

{"conformer": "1", "shape": "C2-C3-N4-C5 73°; N4-C5-C6-C7 178°; C6-C7-C8-C9 -128°", "delta_e_kj_per_mol": 0.0}
{"conformer": "2", "shape": "C2-C3-N4-C5 -72°; N4-C5-C6-C7 -179°; C6-C7-C8-C9 -131°", "delta_e_kj_per_mol": 3.9}
{"conformer": "3", "shape": "C2-C3-N4-C5 -71°; N4-C5-C6-C7 180°; C6-C7-C8-C9 -51°", "delta_e_kj_per_mol": 6.7}

## C#CC/N=C/C=C\C=O

{"conformer": "1", "shape": "C2-C3-N4-C5 -117°; N4-C5-C6-C7 180°; C6-C7-C8-O9 179°", "delta_e_kj_per_mol": 0.0}
{"conformer": "2", "shape": "C2-C3-N4-C5 120°; N4-C5-C6-C7 -179°; C6-C7-C8-O9 2°", "delta_e_kj_per_mol": 1.3}
{"conformer": "3", "shape": "C2-C3-N4-C5 -117°; N4-C5-C6-C7 -30°; C6-C7-C8-O9 172°", "delta_e_kj_per_mol": 8.0}
{"conformer": "4", "shape": "C2-C3-N4-C5 179°; N4-C5-C6-C7 -179°; C6-C7-C8-O9 0°", "delta_e_kj_per_mol": 8.2}

## C#CC/N=C\C=C\CC

{"conformer": "1", "shape": "C2-C3-N4-C5 -72°; N4-C5-C6-C7 -178°; C6-C7-C8-C9 0°", "delta_e_kj_per_mol": 0.0}
{"conformer": "2", "shape": "C2-C3-N4-C5 -74°; N4-C5-C6-C7 -178°; C6-C7-C8-C9 120°", "delta_e_kj_per_mol": 0.7}
{"conformer": "3", "shape": "C2-C3-N4-C5 -73°; N4-C5-C6-C7 -177°; C6-C7-C8-C9 -118°", "delta_e_kj_per_mol": 0.9}
{"conformer": "4", "shape": "C2-C3-N4-C5 -180°; N4-C5-C6-C7 -180°; C6-C7-C8-C9 0°", "delta_e_kj_per_mol": 4.6}
{"conformer": "5", "shape": "C2-C3-N4-C5 179°; N4-C5-C6-C7 180°; C6-C7-C8-C9 119°", "delta_e_kj_per_mol": 5.2}